# Computed conformers (gas phase, atoms numbered as in the SMILES, hydrogens last, from a machine-learned potential, ±0.004 eV)

## CSc1cccc(/C=C/CCO)c1

conformer	shape	energy above the lowest (eV)
1	C1-S2-C3-C4 -179°; C6-C7-C8-C9 -167°; C8-C9-C10-C11 -106°; C9-C10-C11-O12 64°; C10-C11-O12-H26 -51°	0.000
2	C1-S2-C3-C4 -3°; C6-C7-C8-C9 -12°; C8-C9-C10-C11 106°; C9-C10-C11-O12 -64°; C10-C11-O12-H26 52°	0.003

## CSc1cccc(/C=C\CCO)c1

conformer	shape	energy above the lowest (eV)
1	C1-S2-C3-C4 -177°; C6-C7-C8-C9 -136°; C8-C9-C10-C11 -118°; C9-C10-C11-O12 69°; C10-C11-O12-H26 -172°	0.000
2	C1-S2-C3-C4 -2°; C6-C7-C8-C9 139°; C8-C9-C10-C11 -121°; C9-C10-C11-O12 65°; C10-C11-O12-H26 -47°	0.026
3	C1-S2-C3-C4 1°; C6-C7-C8-C9 -43°; C8-C9-C10-C11 -124°; C9-C10-C11-O12 65°; C10-C11-O12-H26 -48°	0.032
4	C1-S2-C3-C4 -56°; C6-C7-C8-C9 137°; C8-C9-C10-C11 -117°; C9-C10-C11-O12 66°; C10-C11-O12-H26 -49°	0.070
5	C1-S2-C3-C4 90°; C6-C7-C8-C9 -46°; C8-C9-C10-C11 -117°; C9-C10-C11-O12 65°; C10-C11-O12-H26 -51°	0.073

## O=Cc1nc(S)cc(-c2ccccc2)n1

conformer	shape	energy above the lowest (eV)
1	O1-C2-C3-N4 -1°; N4-C5-S6-H17 0°; C7-C8-C9-C10 -24°	0.000
2	O1-C2-C3-N4 -179°; N4-C5-S6-H17 0°; C7-C8-C9-C10 160°	0.006
3	O1-C2-C3-N4 -179°; N4-C5-S6-H17 -180°; C7-C8-C9-C10 -20°	0.047

## CC(=O)NCC(=O)N(C)COC(C)=O

conformer	shape	energy above the lowest (eV)
1	C1-C2-N4-C5 179°; C2-N4-C5-C6 -176°; N4-C5-C6-O7 -1°; C5-C6-N8-C9 -1°; C6-N8-C10-O11 -83°	0.000
2	C1-C2-N4-C5 179°; C2-N4-C5-C6 -177°; N4-C5-C6-O7 -1°; C5-C6-N8-C9 -173°; C6-N8-C10-O11 -82°	0.018
3	C1-C2-N4-C5 179°; C2-N4-C5-C6 -179°; N4-C5-C6-O7 1°; C5-C6-N8-C9 12°; C6-N8-C10-O11 -91°	0.037
4	C1-C2-N4-C5 177°; C2-N4-C5-C6 -174°; N4-C5-C6-O7 -1°; C5-C6-N8-C9 -13°; C6-N8-C10-O11 88°	0.038
5	C1-C2-N4-C5 179°; C2-N4-C5-C6 180°; N4-C5-C6-O7 -1°; C5-C6-N8-C9 12°; C6-N8-C10-O11 -90°	0.039

## C#CCC(=O)N(C)CN

conformer	shape	energy above the lowest (eV)
1	C2-C3-C4-O5 -110°; C3-C4-N6-C7 -177°; C4-N6-C8-N9 -95°; N6-C8-N9-H18 62°	0.000
2	C2-C3-C4-O5 109°; C3-C4-N6-C7 11°; C4-N6-C8-N9 -71°; N6-C8-N9-H18 -58°	0.011
3	C2-C3-C4-O5 -119°; C3-C4-N6-C7 5°; C4-N6-C8-N9 -74°; N6-C8-N9-H18 62°	0.023
4	C2-C3-C4-O5 124°; C3-C4-N6-C7 -17°; C4-N6-C8-N9 81°; N6-C8-N9-H18 -78°	0.042
5	C2-C3-C4-O5 -105°; C3-C4-N6-C7 -19°; C4-N6-C8-N9 78°; N6-C8-N9-H18 -77°	0.050

## F[C@H]1C[N@@]1Oc1ccccc1

conformer	shape	energy above the lowest (eV)
1	C3-N4-O5-C6 166°; N4-O5-C6-C7 -5°	0.000
2	C3-N4-O5-C6 -145°; N4-O5-C6-C7 -172°	0.040